# Geometry (calculated, isolated molecules, Å, at the energy minimum)

## Cc1cccc(P(=O)(O)O)c1, C7H9O3P

Rotational constants (GHz): 1.918, 0.636, 0.534

20
Cc1cccc(P(=O)(O)O)c1
C -2.195 -1.781 -1.207
C -1.341 -0.614 -0.802
C -1.721 0.693 -1.099
C -0.948 1.779 -0.695
C 0.226 1.572 0.014
C 0.623 0.266 0.311
P 2.117 -0.066 1.219
O 2.372 -1.476 1.499
O 3.192 0.716 0.358
O 2.066 0.836 2.537
C -0.156 -0.814 -0.095
H -1.583 -2.639 -1.479
H -2.843 -2.087 -0.384
H -2.830 -1.529 -2.054
H -2.634 0.866 -1.655
H -1.263 2.784 -0.936
H 0.830 2.411 0.332
H 4.086 0.599 0.692
H 1.827 0.300 3.298
H 0.175 -1.816 0.146

## Cc1cccc([Si](C)(C)C)c1, C10H16Si

Rotational constants (GHz): 1.618, 0.589, 0.501

27
Cc1cccc([Si](C)(C)C)c1
C -0.032 3.752 0.477
C -0.446 2.450 -0.148
C -1.422 2.411 -1.140
C -1.820 1.199 -1.696
C -1.244 0.012 -1.262
C -0.258 0.012 -0.266
Si 0.507 -1.600 0.303
C 1.337 -2.431 -1.151
C 1.763 -1.257 1.642
C -0.841 -2.713 0.962
C 0.123 1.246 0.272
H -0.620 3.957 1.373
H 1.017 3.731 0.769
H -0.178 4.582 -0.212
H -1.871 3.335 -1.483
H -2.576 1.184 -2.469
H -1.565 -0.922 -1.708
H 1.782 -3.383 -0.858
H 0.620 -2.631 -1.949
H 2.125 -1.801 -1.564
H 1.306 -0.766 2.502
H 2.209 -2.190 1.991
H 2.570 -0.620 1.279
H -0.435 -3.670 1.292
H -1.590 -2.916 0.195
H -1.351 -2.251 1.808
H 0.887 1.281 1.041

## ClCc1cccc(CC2CCC2)c1, C12H15Cl

Rotational constants (GHz): 1.040, 0.382, 0.304

28
ClCc1cccc(CC2CCC2)c1
Cl 0.831 -3.242 2.754
C -0.147 -3.592 1.284
C -0.861 -2.371 0.804
C -2.153 -2.095 1.242
C -2.808 -0.954 0.794
C -2.173 -0.087 -0.087
C -0.878 -0.348 -0.538
C -0.177 0.625 -1.446
C 0.485 1.743 -0.659
C 1.710 1.413 0.224
C 2.306 2.779 -0.185
C 1.362 2.771 -1.407
C -0.235 -1.496 -0.082
H -0.840 -4.378 1.566
H 0.552 -3.969 0.544
H -2.644 -2.772 1.929
H -3.814 -0.743 1.128
H -2.688 0.798 -0.438
H -0.893 1.051 -2.153
H 0.585 0.104 -2.031
H -0.264 2.266 -0.060
H 1.544 1.213 1.280
H 2.283 0.591 -0.208
H 2.027 3.558 0.523
H 3.376 2.833 -0.369
H 1.843 2.310 -2.271
H 0.902 3.708 -1.713
H 0.769 -1.716 -0.424

## Clc1ccc(Cc2cccc(C3CCC3)c2)cc1, C17H17Cl

Rotational constants (GHz): 0.539, 0.205, 0.167

35
Clc1ccc(Cc2cccc(C3CCC3)c2)cc1
Cl 2.373 -5.076 -1.484
C 1.199 -4.049 -0.730
C -0.042 -3.879 -1.322
C -0.977 -3.051 -0.707
C -0.687 -2.396 0.487
C -1.701 -1.499 1.153
C -1.176 -0.107 1.414
C -1.215 0.446 2.691
C -0.726 1.729 2.914
C -0.193 2.464 1.863
C -0.140 1.930 0.574
C 0.452 2.713 -0.556
C 1.594 2.096 -1.404
C 1.002 2.810 -2.638
C -0.338 2.896 -1.877
C -0.637 0.643 0.370
C 0.574 -2.582 1.057
C 1.517 -3.406 0.461
H -0.271 -4.382 -2.250
H -1.947 -2.915 -1.167
H -2.015 -1.942 2.100
H -2.591 -1.444 0.523
H -1.627 -0.128 3.511
H -0.757 2.153 3.909
H 0.191 3.461 2.040
H 0.767 3.692 -0.191
H 2.617 2.321 -1.109
H 1.472 1.016 -1.479
H 1.017 2.281 -3.588
H 1.443 3.797 -2.772
H -0.959 2.022 -2.076
H -0.942 3.795 -1.981
H -0.593 0.202 -0.620
H 0.824 -2.066 1.975
H 2.491 -3.548 0.905

## Clc1ccc(Cc2cccc(Cl)c2)cc1, C13H10Cl2

Rotational constants (GHz): 1.102, 0.187, 0.178

25
Clc1ccc(Cc2cccc(Cl)c2)cc1
Cl -1.468 -4.694 -1.922
C -1.277 -3.009 -1.571
C -1.710 -2.513 -0.348
C -1.549 -1.162 -0.072
C -0.968 -0.300 -1.003
C -0.771 1.159 -0.669
C 0.293 1.355 0.384
C 1.633 1.110 0.083
C 2.613 1.259 1.055
C 2.273 1.647 2.348
C 0.940 1.884 2.640
Cl 0.491 2.363 4.244
C -0.051 1.746 1.674
C -0.546 -0.824 -2.222
C -0.695 -2.176 -2.514
H -2.163 -3.177 0.372
H -1.876 -0.775 0.885
H -1.711 1.586 -0.316
H -0.493 1.698 -1.575
H 1.907 0.796 -0.915
H 3.648 1.070 0.812
H 3.024 1.764 3.114
H -1.081 1.945 1.935
H -0.096 -0.170 -2.958
H -0.367 -2.580 -3.460

## FC(F)(F)Oc1cccc(Cc2ccncc2)c1, C13H10F3NO

Rotational constants (GHz): 0.630, 0.257, 0.208

28
FC(F)(F)Oc1cccc(Cc2ccncc2)c1
F -2.930 -3.232 2.332
C -2.337 -2.071 2.127
F -2.820 -1.190 3.006
F -2.668 -1.632 0.914
O -1.010 -2.260 2.263
C -0.204 -1.134 2.051
C 0.067 -0.285 3.114
C 0.922 0.787 2.897
C 1.492 0.990 1.643
C 1.217 0.127 0.586
C 1.830 0.337 -0.777
C 0.796 0.606 -1.841
C -0.031 1.725 -1.770
C -0.966 1.939 -2.772
N -1.136 1.127 -3.821
C -0.347 0.054 -3.877
C 0.623 -0.246 -2.925
C 0.353 -0.948 0.800
H -0.382 -0.469 4.078
H 1.149 1.463 3.708
H 2.164 1.823 1.487
H 2.524 1.177 -0.727
H 2.411 -0.543 -1.057
H 0.046 2.418 -0.943
H -1.613 2.806 -2.736
H -0.493 -0.600 -4.727
H 1.234 -1.132 -3.035
H 0.109 -1.637 0.002